## Calculated tautomers (isolated molecules, 298.15 K, machine-learned potential, ±1.9 kJ/mol)

{"tautomer_a": "C=CCNC(=O)NCOC", "tautomer_b": "C=CCN=C(O)NCOC", "delta_h_a_to_b_kj_per_mol": 70.1, "delta_g_a_to_b_kj_per_mol": 73.3}
{"tautomer_a": "C=CCNC(=O)NCOC", "tautomer_b": "C=CCNC(O)=NCOC", "delta_h_a_to_b_kj_per_mol": 59.1, "delta_g_a_to_b_kj_per_mol": 61.7}